Conformers, computed (gas phase, atoms numbered as in the SMILES, hydrogens last, ±0.4 kJ/mol)

**CC(C)(C)CC(=O)[N+](=O)[O-]**

conformer,shape,energy above the lowest (kJ/mol)
1,C1-C2-C5-C6 176°; C2-C5-C6-O7 86°; C5-C6-N8-O9 -24°,0.00
2,C1-C2-C5-C6 61°; C2-C5-C6-O7 0°; C5-C6-N8-O9 180°,0.27

**OCC=S**

conformer,shape,energy above the lowest (kJ/mol)
1,H5-O1-C2-C3 0°; O1-C2-C3-S4 0°,0.00
2,H5-O1-C2-C3 -70°; O1-C2-C3-S4 137°,14.53

**COC(=O)/C=C/C(=O)CBr**

conformer,shape,energy above the lowest (kJ/mol)
1,C1-O2-C3-O4 0°; O2-C3-C5-C6 178°; C5-C6-C7-O8 -2°; C6-C7-C9-Br10 -64°,0.00
2,C1-O2-C3-O4 0°; O2-C3-C5-C6 180°; C5-C6-C7-O8 178°; C6-C7-C9-Br10 -75°,2.07
3,C1-O2-C3-O4 0°; O2-C3-C5-C6 -1°; C5-C6-C7-O8 0°; C6-C7-C9-Br10 -64°,2.74
4,C1-O2-C3-O4 0°; O2-C3-C5-C6 180°; C5-C6-C7-O8 -180°; C6-C7-C9-Br10 180°,8.02
5,C1-O2-C3-O4 0°; O2-C3-C5-C6 0°; C5-C6-C7-O8 -180°; C6-C7-C9-Br10 -179°,9.43

**1-propanol (CCCO)**

conformer,shape,energy above the lowest (kJ/mol)
1,C1-C2-C3-O4 63°; C2-C3-O4-H12 -180°,0.00
2,C1-C2-C3-O4 -180°; C2-C3-O4-H12 -178°,0.44
3,C1-C2-C3-O4 64°; C2-C3-O4-H12 -67°,0.53
4,C1-C2-C3-O4 179°; C2-C3-O4-H12 60°,0.55

**COC(=O)c1cc(C(C)=O)n(/C(=C/c2nnns2)C(=O)O)n1**

conformer,shape,energy above the lowest (kJ/mol)
1,C1-O2-C3-O4 0°; O2-C3-C5-C6 2°; C6-C7-C8-C9 2°; C7-N11-C12-C13 -123°; C12-C13-C14-N15 175°,0.00
2,C1-O2-C3-O4 1°; O2-C3-C5-C6 180°; C6-C7-C8-C9 -24°; C7-N11-C12-C13 141°; C12-C13-C14-N15 21°; hydrogen bond O21-H···N15 1.72 Å,6.86
3,C1-O2-C3-O4 -1°; O2-C3-C5-C6 179°; C6-C7-C8-C9 18°; C7-N11-C12-C13 -144°; C12-C13-C14-N15 49°,11.54
4,C1-O2-C3-O4 0°; O2-C3-C5-C6 180°; C6-C7-C8-C9 9°; C7-N11-C12-C13 -134°; C12-C13-C14-N15 76°,15.02
5,C1-O2-C3-O4 0°; O2-C3-C5-C6 -179°; C6-C7-C8-C9 13°; C7-N11-C12-C13 -53°; C12-C13-C14-N15 -28°,26.43

**C=CCN/C=C/CN**

conformer,shape,energy above the lowest (kJ/mol)
1,C1-C2-C3-N4 -121°; C2-C3-N4-C5 179°; C3-N4-C5-C6 13°; C5-C6-C7-N8 123°; C6-C7-N8-H19 -63°,0.00
2,C1-C2-C3-N4 121°; C2-C3-N4-C5 -179°; C3-N4-C5-C6 -13°; C5-C6-C7-N8 110°; C6-C7-N8-H19 63°,0.52
3,C1-C2-C3-N4 -11°; C2-C3-N4-C5 -179°; C3-N4-C5-C6 -13°; C5-C6-C7-N8 111°; C6-C7-N8-H19 -52°,2.51
4,C1-C2-C3-N4 -125°; C2-C3-N4-C5 -72°; C3-N4-C5-C6 -15°; C5-C6-C7-N8 -122°; C6-C7-N8-H19 65°,2.89
5,C1-C2-C3-N4 -125°; C2-C3-N4-C5 -72°; C3-N4-C5-C6 -14°; C5-C6-C7-N8 117°; C6-C7-N8-H19 180°,3.41